Computed tautomers (gas phase, 298.15 K, machine-learned potential, ±0.4 kcal/mol)

tautomer A: tautomer B, ΔH (A to B) (kcal/mol), ΔG (A to B) (kcal/mol)
- OC1=CC1c1ccco1: O=C1CC1c1ccco1, -20.6, -20.5
- OC1=C(c2ccco2)C1: O=C1CC1c1ccco1, -17.9, -17.6
- OC1=CC1=C1C=CNC=C1: O=C1CC1c1ccncc1, -46.2, -45.5
- O=C1CC1=C1C=CNC=C1: O=C1CC1c1ccncc1, -18.2, -17.7
- OC1=CC1c1ccncc1: O=C1CC1c1ccncc1, -18.6, -18.5
- O=c1cc1C1C=CNC=C1: O=C1CC1c1ccncc1, -31.1, -30.3
- O=C1CC1=CO: O=CC1CC1=O, -14.6, -14.3
- O=CC1=C(O)C1: O=CC1CC1=O, -20.9, -20.3
- O=CC1C=C1O: O=CC1CC1=O, -20.0, -19.6
- OC=C1C=C1O: O=CC1CC1=O, -37.7, -37.2